Conformers of C=CN(C)CC(N)=O, calculated (gas phase, atoms numbered as in the SMILES, hydrogens last, from a machine-learned potential, ±0.4 kJ/mol)

{"conformer": "1", "shape": "C1-C2-N3-C4 -2°; C2-N3-C5-C6 78°; N3-C5-C6-N7 -23°; C5-C6-N7-H17 -4°", "delta_e_kj_per_mol": 0.0}
{"conformer": "2", "shape": "C1-C2-N3-C4 9°; C2-N3-C5-C6 146°; N3-C5-C6-N7 -23°; C5-C6-N7-H17 -176°", "delta_e_kj_per_mol": 0.8}
{"conformer": "3", "shape": "C1-C2-N3-C4 -148°; C2-N3-C5-C6 77°; N3-C5-C6-N7 26°; C5-C6-N7-H17 -16°", "delta_e_kj_per_mol": 0.9}